Enthalpies of homolysis, calculated (gas phase, 298.15 K, some bonds left out, machine-learned potential, ±0.6 kcal/mol)

COC(=O)c1cccc(C(=O)CS(C)(=O)=O)c1:

| bond | radicals formed | enthalpy of homolysis (kcal/mol) |
| --- | --- | --- |
| C-S | [CH2]C(=O)c1cccc(C(=O)OC)c1 + C[S](=O)=O | 64.5 |
| C-S | COC(=O)c1cccc(C(=O)C[S](=O)=O)c1 + [CH3] | 74.2 |
| C-C | COC(=O)c1cccc([C]=O)c1 + [CH2]S(C)(=O)=O | 85.9 |
| C-O | [CH3] + CS(=O)(=O)CC(=O)c1cccc(C([O])=O)c1 | 88.7 |
| C-H | COC(=O)c1cccc(C(=O)[CH]S(C)(=O)=O)c1 + [H] | 98.7 |
| C-H | [CH2]OC(=O)c1cccc(C(=O)CS(C)(=O)=O)c1 + [H] | 99.9 |
| C-C | COC(=O)c1c[c]ccc1 + CS(=O)(=O)C[C]=O | 100.9 |
| C-O | C[O] + CS(=O)(=O)CC(=O)c1cccc([C]=O)c1 | 101.4 |
| C-C | CO[C]=O + CS(=O)(=O)CC(=O)c1c[c]ccc1 | 107.7 |
| C-H | COC(=O)c1cc[c]c(C(=O)CS(C)(=O)=O)c1 + [H] | 112.5 |
| C-H | COC(=O)c1[c]c(C(=O)CS(C)(=O)=O)ccc1 + [H] | 113.0 |
| C-H | COC(=O)c1c[c]cc(C(=O)CS(C)(=O)=O)c1 + [H] | 113.3 |
| C-H | COC(=O)c1[c]ccc(C(=O)CS(C)(=O)=O)c1 + [H] | 114.5 |

COC(=O)c1cccc(C(=O)CSC)c1:

| bond | radicals formed | enthalpy of homolysis (kcal/mol) |
| --- | --- | --- |
| C-S | [CH2]C(=O)c1cccc(C(=O)OC)c1 + C[S] | 67.3 |
| C-S | COC(=O)c1cccc(C(=O)C[S])c1 + [CH3] | 75.2 |
| C-C | COC(=O)c1cccc([C]=O)c1 + [CH2]SC | 77.0 |
| C-H | COC(=O)c1cccc(C(=O)[CH]SC)c1 + [H] | 83.9 |
| C-O | [CH3] + CSCC(=O)c1cccc(C([O])=O)c1 | 88.1 |
| C-H | [CH2]SCC(=O)c1cccc(C(=O)OC)c1 + [H] | 94.5 |
| C-C | COC(=O)c1c[c]ccc1 + CSC[C]=O | 98.6 |
| C-H | [CH2]OC(=O)c1cccc(C(=O)CSC)c1 + [H] | 99.3 |
| C-O | C[O] + CSCC(=O)c1cccc([C]=O)c1 | 101.0 |
| C-C | CO[C]=O + CSCC(=O)c1c[c]ccc1 | 107.8 |
| C-H | COC(=O)c1cc[c]c(C(=O)CSC)c1 + [H] | 112.0 |
| C-H | COC(=O)c1[c]c(C(=O)CSC)ccc1 + [H] | 112.4 |
| C-H | COC(=O)c1c[c]cc(C(=O)CSC)c1 + [H] | 113.0 |
| C-H | COC(=O)c1[c]ccc(C(=O)CSC)c1 + [H] | 113.9 |

COC(=O)c1cccc(C(=O)C[N+](=O)[O-])c1:

| bond | radicals formed | enthalpy of homolysis (kcal/mol) |
| --- | --- | --- |
| C-N | [CH2]C(=O)c1cccc(C(=O)OC)c1 + O=[N+][O-] | 50.9 |
| C-C | COC(=O)c1cccc([C]=O)c1 + [CH2][N+](=O)[O-] | 80.4 |
| C-O | [CH3] + [O]C(=O)c1cccc(C(=O)C[N+](=O)[O-])c1 | 89.3 |
| C-H | COC(=O)c1cccc(C(=O)[CH][N+](=O)[O-])c1 + [H] | 98.0 |
| C-C | COC(=O)c1c[c]ccc1 + O=[C]C[N+](=O)[O-] | 99.5 |
| C-H | [CH2]OC(=O)c1cccc(C(=O)C[N+](=O)[O-])c1 + [H] | 100.0 |
| C-O | C[O] + O=[C]c1cccc(C(=O)C[N+](=O)[O-])c1 | 101.8 |
| C-C | CO[C]=O + O=C(C[N+](=O)[O-])c1c[c]ccc1 | 108.2 |
| C-H | COC(=O)c1cc[c]c(C(=O)C[N+](=O)[O-])c1 + [H] | 112.6 |
| C-H | COC(=O)c1c[c]cc(C(=O)C[N+](=O)[O-])c1 + [H] | 113.4 |
| C-H | COC(=O)c1[c]c(C(=O)C[N+](=O)[O-])ccc1 + [H] | 113.4 |
| C-H | COC(=O)c1[c]ccc(C(=O)C[N+](=O)[O-])c1 + [H] | 114.2 |

COCC(=O)c1cccc(-c2ccccc2)c1:

| bond | radicals formed | enthalpy of homolysis (kcal/mol) |
| --- | --- | --- |
| C-O | C[O] + [CH2]C(=O)c1cccc(-c2ccccc2)c1 | 77.7 |
| C-C | [CH2]OC + O=[C]c1cccc(-c2ccccc2)c1 | 78.7 |
| C-O | [CH3] + [O]CC(=O)c1cccc(-c2ccccc2)c1 | 83.4 |
| C-H | CO[CH]C(=O)c1cccc(-c2ccccc2)c1 + [H] | 84.1 |
| C-H | [CH2]OCC(=O)c1cccc(-c2ccccc2)c1 + [H] | 97.0 |
| C-C | COC[C]=O + [c]1cccc(-c2ccccc2)c1 | 97.3 |
| C-H | COCC(=O)c1[c]c(-c2ccccc2)ccc1 + [H] | 111.7 |
| C-H | COCC(=O)c1[c]ccc(-c2ccccc2)c1 + [H] | 112.3 |
| C-H | COCC(=O)c1cccc(-c2[c]cccc2)c1 + [H] | 112.5 |
| C-H | COCC(=O)c1cc[c]c(-c2ccccc2)c1 + [H] | 112.5 |
| C-H | COCC(=O)c1c[c]cc(-c2ccccc2)c1 + [H] | 112.7 |
| C-H | COCC(=O)c1cccc(-c2c[c]ccc2)c1 + [H] | 112.7 |
| C-H | COCC(=O)c1cccc(-c2cc[c]cc2)c1 + [H] | 113.0 |
| C-C | COCC(=O)c1c[c]ccc1 + [c]1ccccc1 | 118.3 |

COCC(=O)c1cccc(C#N)c1:

| bond | radicals formed | enthalpy of homolysis (kcal/mol) |
| --- | --- | --- |
| C-O | C[O] + [CH2]C(=O)c1cccc(C#N)c1 | 77.5 |
| C-C | [CH2]OC + N#Cc1cccc([C]=O)c1 | 79.4 |
| C-H | CO[CH]C(=O)c1cccc(C#N)c1 + [H] | 83.6 |
| C-O | [CH3] + N#Cc1cccc(C(=O)C[O])c1 | 84.3 |
| C-H | [CH2]OCC(=O)c1cccc(C#N)c1 + [H] | 96.8 |
| C-C | COC[C]=O + N#Cc1c[c]ccc1 | 96.9 |
| C-H | COCC(=O)c1[c]ccc(C#N)c1 + [H] | 112.8 |
| C-H | COCC(=O)c1c[c]cc(C#N)c1 + [H] | 113.4 |
| C-H | COCC(=O)c1[c]c(C#N)ccc1 + [H] | 113.8 |
| C-H | COCC(=O)c1cc[c]c(C#N)c1 + [H] | 114.6 |
| C-C | COCC(=O)c1c[c]ccc1 + [C]#N | 132.9 |

COCC(=O)c1cccc(C(=O)O)c1:

| bond | radicals formed | enthalpy of homolysis (kcal/mol) |
| --- | --- | --- |
| C-O | C[O] + [CH2]C(=O)c1cccc(C(=O)O)c1 | 77.4 |
| C-C | [CH2]OC + O=[C]c1cccc(C(=O)O)c1 | 78.9 |
| C-O | [CH3] + [O]CC(=O)c1cccc(C(=O)O)c1 | 83.9 |
| C-H | CO[CH]C(=O)c1cccc(C(=O)O)c1 + [H] | 84.1 |
| C-H | [CH2]OCC(=O)c1cccc(C(=O)O)c1 + [H] | 96.8 |
| C-C | COC[C]=O + O=C(O)c1c[c]ccc1 | 97.0 |
| C-C | COCC(=O)c1c[c]ccc1 + O=[C]O | 106.5 |
| C-O | COCC(=O)c1cccc([C]=O)c1 + [OH] | 109.8 |
| O-H | COCC(=O)c1cccc(C([O])=O)c1 + [H] | 109.8 |
| C-H | COCC(=O)c1[c]ccc(C(=O)O)c1 + [H] | 112.3 |
| C-H | COCC(=O)c1[c]c(C(=O)O)ccc1 + [H] | 112.8 |
| C-H | COCC(=O)c1c[c]cc(C(=O)O)c1 + [H] | 113.2 |
| C-H | COCC(=O)c1cc[c]c(C(=O)O)c1 + [H] | 114.1 |